Computed bond strengths (gas phase, 298.15 K, machine-learned potential, ±0.6 kcal/mol)

C#CCNS(=O)(=O)c1cccc(C(C)C)c1

bond: radicals formed; bond dissociation enthalpy (kcal/mol)
C-C: [C]#C + [CH2]NS(=O)(=O)c1cccc(C(C)C)c1; 118.4
C-N: C#C[CH2] + CC(C)c1cccc(S([NH])(=O)=O)c1; 78.8
N-S: C#CC[NH] + CC(C)c1cccc([S](=O)=O)c1; 74.4
C-S: C#CCN[S](=O)=O + CC(C)c1c[c]ccc1; 86.0
C-C: C#CCNS(=O)(=O)c1c[c]ccc1 + C[CH]C (isopropyl radical); 102.1
C-C: C#CCNS(=O)(=O)c1cccc([CH]C)c1 + [CH3] (methyl radical); 78.4
C-H: [C]#CCNS(=O)(=O)c1cccc(C(C)C)c1 + [H] (hydrogen atom); 133.4
C-H: C#C[CH]NS(=O)(=O)c1cccc(C(C)C)c1 + [H] (hydrogen atom); 84.2
N-H: C#CC[N]S(=O)(=O)c1cccc(C(C)C)c1 + [H] (hydrogen atom); 102.8
C-H: C#CCNS(=O)(=O)c1[c]ccc(C(C)C)c1 + [H] (hydrogen atom); 114.5
C-H: C#CCNS(=O)(=O)c1c[c]cc(C(C)C)c1 + [H] (hydrogen atom); 112.9
C-H: C#CCNS(=O)(=O)c1cc[c]c(C(C)C)c1 + [H] (hydrogen atom); 112.4
C-H: C#CCNS(=O)(=O)c1cccc([C](C)C)c1 + [H] (hydrogen atom); 86.9
C-H: C#CCNS(=O)(=O)c1cccc(C([CH2])C)c1 + [H] (hydrogen atom); 101.6
C-H: C#CCNS(=O)(=O)c1[c]c(C(C)C)ccc1 + [H] (hydrogen atom); 113.7

C#CCNS(=O)(=O)c1cccc(C(F)(F)F)c1

C-C: [C]#C + [CH2]NS(=O)(=O)c1cccc(C(F)(F)F)c1; 118.6
C-N: C#C[CH2] + [NH]S(=O)(=O)c1cccc(C(F)(F)F)c1; 77.0
N-S: C#CC[NH] + O=[S](=O)c1cccc(C(F)(F)F)c1; 75.3
C-S: C#CCN[S](=O)=O + FC(F)(F)c1c[c]ccc1; 84.9
C-C: C#CCNS(=O)(=O)c1c[c]ccc1 + F[C](F)F; 110.0
C-F: C#CCNS(=O)(=O)c1cccc([C](F)F)c1 + [F] (fluorine atom); 118.7
C-H: [C]#CCNS(=O)(=O)c1cccc(C(F)(F)F)c1 + [H] (hydrogen atom); 133.9
C-H: C#C[CH]NS(=O)(=O)c1cccc(C(F)(F)F)c1 + [H] (hydrogen atom); 84.7
N-H: C#CC[N]S(=O)(=O)c1cccc(C(F)(F)F)c1 + [H] (hydrogen atom); 103.3
C-H: C#CCNS(=O)(=O)c1[c]ccc(C(F)(F)F)c1 + [H] (hydrogen atom); 114.7
C-H: C#CCNS(=O)(=O)c1c[c]cc(C(F)(F)F)c1 + [H] (hydrogen atom); 113.8
C-H: C#CCNS(=O)(=O)c1cc[c]c(C(F)(F)F)c1 + [H] (hydrogen atom); 114.5
C-H: C#CCNS(=O)(=O)c1[c]c(C(F)(F)F)ccc1 + [H] (hydrogen atom); 115.8

C#CCNS(=O)(=O)c1cccc(C(N)=O)c1

C-C: [C]#C + [CH2]NS(=O)(=O)c1cccc(C(N)=O)c1; 118.7
C-N: C#C[CH2] + [NH]S(=O)(=O)c1cccc(C(N)=O)c1; 77.0
N-S: C#CC[NH] + NC(=O)c1cccc([S](=O)=O)c1; 75.1
C-S: C#CCN[S](=O)=O + NC(=O)c1c[c]ccc1; 85.9
C-C: C#CCNS(=O)(=O)c1c[c]ccc1 + N[C]=O; 101.3
C-N: C#CCNS(=O)(=O)c1cccc([C]=O)c1 + [NH2] (amino radical); 99.6
C-H: [C]#CCNS(=O)(=O)c1cccc(C(N)=O)c1 + [H] (hydrogen atom); 133.9
C-H: C#C[CH]NS(=O)(=O)c1cccc(C(N)=O)c1 + [H] (hydrogen atom); 84.7
N-H: C#CC[N]S(=O)(=O)c1cccc(C(N)=O)c1 + [H] (hydrogen atom); 103.3
C-H: C#CCNS(=O)(=O)c1[c]ccc(C(N)=O)c1 + [H] (hydrogen atom); 114.4
C-H: C#CCNS(=O)(=O)c1c[c]cc(C(N)=O)c1 + [H] (hydrogen atom); 113.3
C-H: C#CCNS(=O)(=O)c1cc[c]c(C(N)=O)c1 + [H] (hydrogen atom); 113.6
N-H: C#CCNS(=O)(=O)c1cccc(C([NH])=O)c1 + [H] (hydrogen atom); 111.5
C-H: C#CCNS(=O)(=O)c1[c]c(C(N)=O)ccc1 + [H] (hydrogen atom); 112.7

C#CCNS(=O)(=O)c1cccc(C)c1

C-C: [C]#C + [CH2]NS(=O)(=O)c1cccc(C)c1; 118.2
C-N: C#C[CH2] + Cc1cccc(S([NH])(=O)=O)c1; 76.2
N-S: C#CC[NH] + Cc1cccc([S](=O)=O)c1; 74.2
C-S: C#CCN[S](=O)=O + Cc1c[c]ccc1; 85.6
C-C: C#CCNS(=O)(=O)c1c[c]ccc1 + [CH3] (methyl radical); 104.1
C-H: [C]#CCNS(=O)(=O)c1cccc(C)c1 + [H] (hydrogen atom); 133.5
C-H: C#C[CH]NS(=O)(=O)c1cccc(C)c1 + [H] (hydrogen atom); 84.1
N-H: C#CC[N]S(=O)(=O)c1cccc(C)c1 + [H] (hydrogen atom); 102.6
C-H: C#CCNS(=O)(=O)c1[c]ccc(C)c1 + [H] (hydrogen atom); 114.5
C-H: C#CCNS(=O)(=O)c1c[c]cc(C)c1 + [H] (hydrogen atom); 113.0
C-H: C#CCNS(=O)(=O)c1cc[c]c(C)c1 + [H] (hydrogen atom); 112.8
C-H: C#CCNS(=O)(=O)c1cccc([CH2])c1 + [H] (hydrogen atom); 90.1
C-H: C#CCNS(=O)(=O)c1[c]c(C)ccc1 + [H] (hydrogen atom); 114.3